Calculated conformers (gas phase, atoms numbered as in the SMILES, hydrogens last, from a machine-learned potential, ±0.1 kcal/mol)

**O=C(Nc1cccnc1)[C@@H]1CC[C@@H]2C[C@H]3CCC[C@@H]3[C@H]21**

| conformer | shape | energy above the lowest (kcal/mol) |
| --- | --- | --- |
| 1 | O1-C2-N3-C4 4°; C2-N3-C4-C5 -6°; O1-C2-C10-C11 9° | 0.00 |
| 2 | O1-C2-N3-C4 7°; C2-N3-C4-C5 -9°; O1-C2-C10-C11 18° | 0.01 |
| 3 | O1-C2-N3-C4 4°; C2-N3-C4-C5 175°; O1-C2-C10-C11 15° | 1.41 |
| 4 | O1-C2-N3-C4 -1°; C2-N3-C4-C5 1°; O1-C2-C10-C11 -129° | 2.23 |

**O=C(Nc1cccnc1)[C@@H]1CC[C@@H]2C[C@H]3CCC[C@H]3[C@@H]21**

| conformer | shape | energy above the lowest (kcal/mol) |
| --- | --- | --- |
| 1 | O1-C2-N3-C4 6°; C2-N3-C4-C5 -7°; O1-C2-C10-C11 21° | 0.00 |
| 2 | O1-C2-N3-C4 -1°; C2-N3-C4-C5 -2°; O1-C2-C10-C11 165° | 0.96 |
| 3 | O1-C2-N3-C4 6°; C2-N3-C4-C5 -8°; O1-C2-C10-C11 36° | 1.34 |
| 4 | O1-C2-N3-C4 6°; C2-N3-C4-C5 170°; O1-C2-C10-C11 21° | 1.40 |
| 5 | O1-C2-N3-C4 6°; C2-N3-C4-C5 168°; O1-C2-C10-C11 -4° | 1.89 |

**N[C@@H](NC=O)[C@@H]1C[C@@](N)(O)NCN1**

| conformer | shape | energy above the lowest (kcal/mol) |
| --- | --- | --- |
| 1 | H14-N1-C2-N3 141°; N1-C2-N3-C4 -160°; C2-N3-C4-O5 -10°; N1-C2-C6-C7 67°; C7-C8-N9-H22 53°; C2 on C6 equatorial; N9 on C8 equatorial; O10 on C8 axial | 0.00 |
| 2 | H14-N1-C2-N3 -53°; N1-C2-N3-C4 -69°; C2-N3-C4-O5 -5°; N1-C2-C6-C7 -61°; C7-C8-N9-H22 177°; C2 on C6 equatorial; N9 on C8 equatorial; O10 on C8 axial | 0.75 |
| 3 | H14-N1-C2-N3 65°; N1-C2-N3-C4 -70°; C2-N3-C4-O5 -8°; N1-C2-C6-C7 61°; C7-C8-N9-H22 72° | 0.82 |
| 4 | H14-N1-C2-N3 139°; N1-C2-N3-C4 -159°; C2-N3-C4-O5 -10°; N1-C2-C6-C7 68°; C7-C8-N9-H22 -65°; C2 on C6 equatorial; N9 on C8 equatorial; O10 on C8 axial | 0.94 |
| 5 | H14-N1-C2-N3 -167°; N1-C2-N3-C4 -139°; C2-N3-C4-O5 -6°; N1-C2-C6-C7 -176°; C7-C8-N9-H22 72° | 1.47 |

**N[C@@H](NC=O)[C@@H]1C[C@](N)(O)NCN1**

| conformer | shape | energy above the lowest (kcal/mol) |
| --- | --- | --- |
| 1 | H14-N1-C2-N3 -44°; N1-C2-N3-C4 -70°; C2-N3-C4-O5 -5°; N1-C2-C6-C7 63°; C7-C8-N9-H22 122°; C2 on C6 equatorial; N9 on C8 axial; O10 on C8 equatorial | 0.00 |
| 2 | H14-N1-C2-N3 64°; N1-C2-N3-C4 -65°; C2-N3-C4-O5 8°; N1-C2-C6-C7 -56°; C7-C8-N9-H22 -2°; C2 on C6 equatorial; N9 on C8 axial; O10 on C8 equatorial | 0.83 |
| 3 | H14-N1-C2-N3 56°; N1-C2-N3-C4 -67°; C2-N3-C4-O5 -7°; N1-C2-C6-C7 50°; C7-C8-N9-H22 -167°; hydrogen bond O10-H···N1 1.90 Å | 1.64 |
| 4 | H14-N1-C2-N3 -68°; N1-C2-N3-C4 -163°; C2-N3-C4-O5 -5°; N1-C2-C6-C7 -85°; C7-C8-N9-H22 -67°; C2 on C6 equatorial; N9 on C8 axial; O10 on C8 equatorial; hydrogen bond N13-H···O5 2.09 Å | 2.23 |
| 5 | H14-N1-C2-N3 60°; N1-C2-N3-C4 -80°; C2-N3-C4-O5 -10°; N1-C2-C6-C7 55°; C7-C8-N9-H22 -47° | 3.93 |

**N[C@@H](NC=O)[C@H]1C[C@@](N)(O)NCN1**

| conformer | shape | energy above the lowest (kcal/mol) |
| --- | --- | --- |
| 1 | H14-N1-C2-N3 57°; N1-C2-N3-C4 -147°; C2-N3-C4-O5 8°; N1-C2-C6-C7 66°; C7-C8-N9-H22 -175°; C2 on C6 equatorial; N9 on C8 axial; O10 on C8 equatorial | 0.00 |
| 2 | H14-N1-C2-N3 63°; N1-C2-N3-C4 -65°; C2-N3-C4-O5 8°; N1-C2-C6-C7 64°; C7-C8-N9-H22 -35°; C2 on C6 equatorial; N9 on C8 axial; O10 on C8 equatorial | 0.19 |
| 3 | H14-N1-C2-N3 62°; N1-C2-N3-C4 56°; C2-N3-C4-O5 -11°; N1-C2-C6-C7 51°; C7-C8-N9-H22 172°; C2 on C6 equatorial; N9 on C8 axial; O10 on C8 equatorial; hydrogen bond N1-H···O5 2.22 Å | 1.40 |
| 4 | H14-N1-C2-N3 70°; N1-C2-N3-C4 -66°; C2-N3-C4-O5 -170°; N1-C2-C6-C7 64°; C7-C8-N9-H22 -175°; C2 on C6 equatorial; N9 on C8 axial; O10 on C8 equatorial | 1.46 |
| 5 | H14-N1-C2-N3 58°; N1-C2-N3-C4 -145°; C2-N3-C4-O5 11°; N1-C2-C6-C7 66°; C7-C8-N9-H22 175°; C2 on C6 equatorial; N9 on C8 axial; O10 on C8 equatorial | 1.47 |

**N[C@@H](NC=O)[C@H]1C[C@](N)(O)NCN1**

| conformer | shape | energy above the lowest (kcal/mol) |
| --- | --- | --- |
| 1 | H14-N1-C2-N3 69°; N1-C2-N3-C4 -70°; C2-N3-C4-O5 -5°; N1-C2-C6-C7 171°; C7-C8-N9-H22 -53°; C2 on C6 equatorial; N9 on C8 equatorial; O10 on C8 axial | 0.00 |
| 2 | H14-N1-C2-N3 174°; N1-C2-N3-C4 -71°; C2-N3-C4-O5 -5°; N1-C2-C6-C7 173°; C7-C8-N9-H22 179°; C2 on C6 equatorial; N9 on C8 equatorial; O10 on C8 axial | 0.11 |
| 3 | H14-N1-C2-N3 -163°; N1-C2-N3-C4 -152°; C2-N3-C4-O5 -2°; N1-C2-C6-C7 -56°; C7-C8-N9-H22 -53°; C2 on C6 equatorial; N9 on C8 equatorial; O10 on C8 axial | 1.62 |
| 4 | H14-N1-C2-N3 61°; N1-C2-N3-C4 55°; C2-N3-C4-O5 2°; N1-C2-C6-C7 65°; C7-C8-N9-H22 67°; C2 on C6 equatorial; N9 on C8 equatorial; O10 on C8 axial | 2.18 |
| 5 | H14-N1-C2-N3 154°; N1-C2-N3-C4 -158°; C2-N3-C4-O5 -12°; N1-C2-C6-C7 43°; C7-C8-N9-H22 180°; C2 on C6 equatorial; N9 on C8 equatorial; O10 on C8 axial; hydrogen bond N13-H···O5 1.97 Å | 2.29 |